## Geometry (calculated, gas phase, Å, at the energy minimum)

21
C6H9F3OS2
C 1.4472 -0.7237 -1.7906
H -2.5021 -0.9668 -1.4496
O 0.1573 -0.7242 -1.4469
S -0.2280 1.5104 1.8672
C -0.1104 -0.4880 -0.0428
H 0.0537 1.6241 -0.5082
H -1.4472 -1.2748 1.4023
C -2.4974 -0.7109 -0.3928
F 1.5364 -0.8892 -3.0961
H 0.7735 -0.7436 0.5389
F 2.0711 0.4197 -1.4661
H 1.7953 2.5456 1.0618
H 1.8576 2.1243 2.7818
C -0.5052 0.9752 0.1629
F 2.1379 -1.7053 -1.1950
H -3.4462 -0.9959 0.0535
H -1.1520 -2.3737 0.0385
S -2.2837 1.0871 -0.2011
C -1.3093 -1.3347 0.3231
H 2.0962 0.8648 1.5634
C 1.5552 1.7796 1.7959
SMILES: CS[C@@H]1SCC[C@H]1OC(F)(F)F